Heats of reaction (calculated, gas phase, 298.15 K, machine-learned potential, ±0.03 eV)

reaction: ΔH (eV); Gibbs energy of reaction (eV); log10 K
O=C(NC(S)Cl)c1ccccc1 + ClCl (chlorine) -> O=C(NC(S)(Cl)Cl)c1ccccc1 + Cl (hydrogen chloride): -0.937; -0.883; 14.9
O=C(NC(S)Cl)c1ccccc1 + ClCl (chlorine) -> O=C(NC(S)Cl)c1ccc(Cl)cc1 + Cl (hydrogen chloride): -1.249; -1.216; 20.6
O=C(NC(S)Cl)c1ccccc1 + O[N+](=O)[O-] (nitric acid) -> O=C(NC(S)Cl)c1cccc([N+](=O)[O-])c1 + O (water): -1.266; -1.199; 20.3
O=C(NC(S)Cl)c1ccccc1 + O[N+](=O)[O-] (nitric acid) -> O=C(NC(S)Cl)c1ccccc1[N+](=O)[O-] + O (water): -1.078; -1.000; 16.9